Computed electron affinities of radicals (gas phase, 298.15 K, machine-learned potential, ±0.4 kcal/mol):

radical	anion	electron affinity (kcal/mol)
[O]c1c[nH]c(Cl)n1	[O-]c1c[nH]c(Cl)n1	44.4
OC1=C[N]C(Cl)=N1	Oc1c[n-]c(Cl)n1	59.0